# Conformers, calculated (isolated molecules, atoms numbered as in the SMILES, hydrogens last, from a machine-learned potential, ±0.4 kJ/mol)

## Cc1ccc(/C=C/C=C\C=C\CN)cc1

conformer	shape	energy above the lowest (kJ/mol)
1	C4-C5-C6-C7 -176°; C6-C7-C8-C9 -179°; C8-C9-C10-C11 180°; C10-C11-C12-N13 -1°; C11-C12-N13-H29 -58°	0.0
2	C4-C5-C6-C7 -174°; C6-C7-C8-C9 -180°; C8-C9-C10-C11 179°; C10-C11-C12-N13 116°; C11-C12-N13-H29 -53°	0.0
3	C4-C5-C6-C7 -174°; C6-C7-C8-C9 -179°; C8-C9-C10-C11 180°; C10-C11-C12-N13 124°; C11-C12-N13-H29 175°	0.0
4	C4-C5-C6-C7 -176°; C6-C7-C8-C9 -180°; C8-C9-C10-C11 180°; C10-C11-C12-N13 -120°; C11-C12-N13-H29 -175°	6.6
5	C4-C5-C6-C7 -171°; C6-C7-C8-C9 174°; C8-C9-C10-C11 -41°; C10-C11-C12-N13 -116°; C11-C12-N13-H29 69°	11.3

## Cc1ccc(/C=C/C=C/C=C\[S@](C)=O)cc1

conformer	shape	energy above the lowest (kJ/mol)
1	C4-C5-C6-C7 1°; C6-C7-C8-C9 180°; C8-C9-C10-C11 -179°; C10-C11-S12-C13 121°	0.0
2	C4-C5-C6-C7 9°; C6-C7-C8-C9 -179°; C8-C9-C10-C11 -35°; C10-C11-S12-C13 -159°	13.5
3	C4-C5-C6-C7 -12°; C6-C7-C8-C9 -22°; C8-C9-C10-C11 178°; C10-C11-S12-C13 -114°	13.9

## Cc1ccc(/C=C/C=C\C=C/[S@](C)=O)cc1

conformer	shape	energy above the lowest (kJ/mol)
1	C4-C5-C6-C7 0°; C6-C7-C8-C9 180°; C8-C9-C10-C11 176°; C10-C11-S12-C13 -114°	0.0
2	C4-C5-C6-C7 -6°; C6-C7-C8-C9 178°; C8-C9-C10-C11 176°; C10-C11-S12-C13 -116°	0.3
3	C4-C5-C6-C7 -3°; C6-C7-C8-C9 180°; C8-C9-C10-C11 -180°; C10-C11-S12-C13 122°	1.8
4	C4-C5-C6-C7 -5°; C6-C7-C8-C9 178°; C8-C9-C10-C11 -177°; C10-C11-S12-C13 121°	1.9
5	C4-C5-C6-C7 -167°; C6-C7-C8-C9 -170°; C8-C9-C10-C11 53°; C10-C11-S12-C13 -128°	11.3